Relaxed molecules: calculated positions (Å); atoms in the order of the SMILES, hydrogens last

{"atoms": ["C", "P", "C", "C", "N", "C", "O", "C", "C", "F", "F", "H", "H", "H", "H", "H", "H", "H", "H", "H", "H"],
 "positions": [[-1.373, -2.143, -0.037], [0.363, -1.557, 0.107], [1.064, -2.885, 1.161], [0.112, -0.292, 1.424], [-0.217, 0.923, 1.226], [-0.47, 1.384, -0.075], [-1.487, 1.121, -0.675], [0.609, 2.288, -0.617], [0.127, 3.102, -1.787], [-0.709, 4.079, -1.35], [1.19, 3.719, -2.37], [-1.381, -3.023, -0.678], [-1.801, -2.403, 0.931], [-1.969, -1.36, -0.498], [1.111, -3.804, 0.579], [2.078, -2.625, 1.46], [0.46, -3.064, 2.051], [0.277, -0.587, 2.461], [0.975, 2.952, 0.164], [1.439, 1.656, -0.937], [-0.396, 2.521, -2.541]]}

Bonds of each atom but hydrogen, with their lengths:
C1: P2 1.838, H12 1.089, H13 1.090, H14 1.087
P2: C1 1.838, C3 1.835, C4 1.843
C3: P2 1.835, H15 1.089, H16 1.089, H17 1.090
C4: P2 1.843, N5 1.274, H18 1.091
N5: C4 1.274, C6 1.403
C6: N5 1.403, O7 1.210, C8 1.508
O7: C6 1.210
C8: C6 1.508, C9 1.505, H19 1.088, H20 1.091
C9: C8 1.505, F10 1.358, F11 1.360, H21 1.086
F10: C9 1.358
F11: C9 1.360

Double bonds: C4=N5, C6=O7

SMILES: CP(C)/C=N\C(=O)CC(F)F

---

{"atoms": ["O", "C", "C", "C", "C", "O", "C", "O", "H", "H", "H", "H", "H", "H"],
 "positions": [[0.982, 2.435, 2.621], [1.352, 1.576, 1.856], [0.442, 0.861, 0.943], [0.914, -0.08, 0.113], [0.082, -0.853, -0.832], [0.584, -1.693, -1.552], [-1.41, -0.603, -0.903], [-2.011, -1.435, -1.848], [2.412, 1.273, 1.8], [-0.603, 1.138, 0.986], [1.969, -0.325, 0.101], [-1.839, -0.772, 0.09], [-1.576, 0.449, -1.156], [-1.299, -1.971, -2.221]]}

Bonds of each atom but hydrogen, with their lengths:
O1: C2 1.208
C2: O1 1.208, C3 1.474, H9 1.104
C3: C2 1.474, C4 1.341, H10 1.082
C4: C3 1.341, C5 1.477, H11 1.083
C5: C4 1.477, O6 1.215, C7 1.514
O6: C5 1.215
C7: C5 1.514, O8 1.395, H12 1.095, H13 1.095
O8: C7 1.395, H14 0.966

Double bonds: O1=C2, C3=C4, C5=O6

SMILES: O=C/C=C/C(=O)CO

---

{"atoms": ["O", "C", "C", "C", "S", "C", "C", "C", "O", "H", "H", "H", "H", "H", "H", "H", "H", "H", "H"],
 "positions": [[0.102, -2.512, -0.952], [-0.815, -2.138, -0.261], [-1.437, -0.771, -0.341], [-0.607, 0.227, -1.14], [-1.624, 1.736, -1.283], [0.761, 0.502, -0.513], [0.696, 0.89, 0.933], [1.749, 0.497, 1.866], [0.498, -0.195, 1.857], [-1.277, -2.82, 0.473], [-1.62, -0.419, 0.675], [-2.42, -0.902, -0.805], [-0.457, -0.171, -2.141], [-0.799, 2.397, -2.104], [1.256, 1.298, -1.073], [1.369, -0.398, -0.607], [0.107, 1.768, 1.173], [2.587, -0.08, 1.496], [1.932, 1.093, 2.75]]}

Bonds of each atom but hydrogen, with their lengths:
O1: C2 1.208
C2: O1 1.208, C3 1.504, H10 1.103
C3: C2 1.504, C4 1.524, H11 1.091, H12 1.095
C4: C3 1.524, S5 1.825, C6 1.530, H13 1.088
S5: C4 1.825, H14 1.339
C6: C4 1.530, C7 1.499, H15 1.092, H16 1.090
C7: C6 1.499, C8 1.461, O9 1.439, H17 1.084
C8: C7 1.461, O9 1.430, H18 1.083, H19 1.082
O9: C7 1.439, C8 1.430

Double bond: O1=C2

SMILES: O=CC[C@@H](S)C[C@@H]1CO1

---

{"atoms": ["C", "S", "O", "O", "C", "O", "C", "S", "H", "H", "H", "H", "H", "H"],
 "positions": [[-1.533, -1.062, -0.936], [-0.855, 0.448, -0.333], [-1.34, 0.64, 1.001], [-1.013, 1.469, -1.322], [0.883, 0.052, -0.309], [1.296, -0.936, 0.621], [1.804, 0.397, 0.779], [1.511, 1.332, 2.25], [-1.26, -1.86, -0.251], [-2.611, -0.921, -0.95], [-1.16, -1.247, -1.939], [1.258, -0.047, -1.324], [2.844, 0.49, 0.489], [0.176, 1.246, 2.223]]}

Bonds of each atom but hydrogen, with their lengths:
C1: S2 1.762, H9 1.087, H10 1.087, H11 1.086
S2: C1 1.762, O3 1.432, O4 1.430, C5 1.783
O3: S2 1.432
O4: S2 1.430
C5: S2 1.783, O6 1.418, C7 1.467, H12 1.087
O6: C5 1.418, C7 1.435
C7: C5 1.467, O6 1.435, S8 1.767, H13 1.084
S8: C7 1.767, H14 1.338

Double bonds: S2=O3, S2=O4

SMILES: CS(=O)(=O)[C@@H]1O[C@@H]1S

---

{"atoms": ["C", "Si", "C", "C", "C", "C", "C", "O", "C", "C", "C", "O", "O", "H", "H", "H", "H", "H", "H", "H", "H", "H", "H", "H", "H", "H", "H", "H", "H"],
 "positions": [[2.066, -1.468, -2.636], [1.705, 0.207, -1.902], [0.978, 1.346, -3.19], [3.259, 0.963, -1.194], [0.459, 0.015, -0.519], [-0.052, -1.161, -0.123], [-1.038, -1.34, 0.972], [-1.434, -2.457, 1.249], [-1.53, -0.122, 1.719], [-2.534, -0.484, 2.793], [-3.01, 0.726, 3.542], [-2.647, 1.86, 3.36], [-3.923, 0.4, 4.48], [1.163, -1.927, -3.042], [2.487, -2.148, -1.896], [2.785, -1.376, -3.451], [0.737, 2.32, -2.762], [1.683, 1.508, -4.007], [0.063, 0.93, -3.612], [3.708, 0.31, -0.445], [3.997, 1.135, -1.979], [3.048, 1.923, -0.72], [0.123, 0.907, 0.005], [0.236, -2.094, -0.595], [-0.675, 0.398, 2.154], [-1.966, 0.58, 1.008], [-2.11, -1.186, 3.511], [-3.401, -0.992, 2.372], [-4.172, 1.227, 4.912]]}

Bonds of each atom but hydrogen, with their lengths:
C1: Si2 1.864, H14 1.091, H15 1.090, H16 1.091
Si2: C1 1.864, C3 1.867, C4 1.868, C5 1.871
C3: Si2 1.867, H17 1.091, H18 1.091, H19 1.090
C4: Si2 1.868, H20 1.090, H21 1.091, H22 1.091
C5: Si2 1.871, C6 1.342, H23 1.088
C6: C5 1.342, C7 1.484, H24 1.085
C7: C6 1.484, O8 1.217, C9 1.511
O8: C7 1.217
C9: C7 1.511, C10 1.514, H25 1.091, H26 1.090
C10: C9 1.514, C11 1.501, H27 1.090, H28 1.089
C11: C10 1.501, O12 1.205, O13 1.349
O12: C11 1.205
O13: C11 1.349, H29 0.966

Double bonds: C5=C6, C7=O8, C11=O12

SMILES: C[Si](C)(C)/C=C/C(=O)CCC(=O)O

---

{"atoms": ["Si", "C", "C", "C", "C", "C", "C", "C", "C", "C", "S", "C", "H", "H", "H", "H", "H", "H", "H", "H", "H", "H"],
 "positions": [[3.162, 1.255, 1.663], [2.038, 0.23, 0.585], [2.556, -0.75, -0.268], [1.713, -1.491, -1.088], [0.342, -1.272, -1.063], [-0.204, -0.296, -0.225], [-1.65, -0.058, -0.216], [-2.546, -0.248, -1.239], [-3.878, 0.095, -0.885], [-3.976, 0.539, 0.402], [-2.455, 0.538, 1.187], [0.657, 0.443, 0.592], [3.584, 2.489, 0.972], [2.452, 1.631, 2.901], [4.368, 0.47, 1.994], [3.621, -0.944, -0.287], [2.121, -2.253, -1.739], [-0.313, -1.873, -1.679], [-2.252, -0.596, -2.218], [-4.719, 0.023, -1.555], [-4.856, 0.863, 0.93], [0.234, 1.206, 1.235]]}

Bonds of each atom but hydrogen, with their lengths:
Si1: C2 1.864, H13 1.476, H14 1.476, H15 1.477
C2: Si1 1.864, C3 1.399, C12 1.397
C3: C2 1.399, C4 1.390, H16 1.083
C4: C3 1.390, C5 1.389, H17 1.082
C5: C4 1.389, C6 1.397, H18 1.082
C6: C5 1.397, C7 1.465, C12 1.398
C7: C6 1.465, C8 1.373, S11 1.724
C8: C7 1.373, C9 1.420, H19 1.080
C9: C8 1.420, C10 1.365, H20 1.078
C10: C9 1.365, S11 1.712, H21 1.076
S11: C7 1.724, C10 1.712
C12: C2 1.397, C6 1.398, H22 1.084

Aromatic bonds: C2:C3, C2:C12, C3:C4, C4:C5, C5:C6, C6:C12, C7:C8, C7:S11, C8:C9, C9:C10, C10:S11

SMILES: [SiH3]c1cccc(-c2cccs2)c1